Bond dissociation enthalpy by substituent, calculated (gas phase, 298.15 K, machine-learned potential, ±0.5 kcal/mol)

substituent: molecule, product, bond dissociation enthalpy (kcal/mol)
fluoro: Fc1ccc(-c2ccco2)cc1, Fc1c[c]c(-c2ccco2)cc1 + [H], 114.1
H: c1ccc(-c2ccco2)cc1, [c]1ccccc1-c1ccco1 + [H], 112.7
methoxy: COc1ccc(-c2ccco2)cc1, COc1c[c]c(-c2ccco2)cc1 + [H], 112.7
nitro: O=[N+]([O-])c1ccc(-c2ccco2)cc1, O=[N+]([O-])c1c[c]c(-c2ccco2)cc1 + [H], 113.5
trifluoromethyl: FC(F)(F)c1ccc(-c2ccco2)cc1, FC(F)(F)c1c[c]c(-c2ccco2)cc1 + [H], 114.4
methyl: Cc1ccc(-c2ccco2)cc1, Cc1c[c]c(-c2ccco2)cc1 + [H], 113.6